Calculated bond lengths and angles (gas phase, atoms numbered as in the SMILES, hydrogens last)

**C=C/C=C/[C@H](O)Br**

bond: length (Å)
- C1=C2: 1.338
- C2-C3: 1.452
- C3=C4: 1.339
- C4-C5: 1.488
- C5-O6: 1.373
- C5-Br7: 2.002
- C1-H8: 1.082
- C1-H9: 1.079
- C2-H10: 1.084
- C3-H11: 1.084
- C4-H12: 1.082
- C5-H13: 1.085
- O6-H14: 0.962

angle: value (degrees)
- C1-C2-C3: 123.2
- C2-C3-C4: 123.1
- C3-C4-C5: 123.6
- C4-C5-O6: 115.9
- C4-C5-Br7: 106.8
- O6-C5-Br7: 110.5

**C=C/C=C/OC[SiH3]**

bond: length (Å)
- C1=C2: 1.338
- C2-C3: 1.451
- C3=C4: 1.341
- C4-O5: 1.353
- O5-C6: 1.426
- C6-Si7: 1.882
- C1-H8: 1.082
- C1-H9: 1.079
- C2-H10: 1.085
- C3-H11: 1.081
- C4-H12: 1.082
- C6-H13: 1.095
- C6-H14: 1.095
- Si7-H15: 1.473
- Si7-H16: 1.473
- Si7-H17: 1.476

angle: value (degrees)
- C1-C2-C3: 124.2
- C2-C3-C4: 121.0
- C3-C4-O5: 127.8
- C4-O5-C6: 116.3
- O5-C6-Si7: 107.7